Computed electron affinities of radicals (isolated molecules, 298.15 K, from a machine-learned potential, ±0.02 eV)

radical: anion | electron affinity (eV)
- CO[CH]C(=O)NCN(C)C: CO[CH-]C(=O)NCN(C)C | 1.208
- COCC(=O)[N]CN(C)C: COCC(=O)[N-]CN(C)C | 2.936